## Acidities (computed, isolated molecules, 298.15 K, from a machine-learned potential, ±0.4 kcal/mol)

### BrCONc1nnsn1

ion formed	atom	deprotonation enthalpy (kcal/mol)
BrCO[N-]c1nnsn1	N	332.7

### BrCc1nc[nH]n1

ion formed	atom	deprotonation enthalpy (kcal/mol)
BrCc1nc[n-]n1	N	335.9

### BrCc1nnn[nH]1

ion formed	atom	deprotonation enthalpy (kcal/mol)
BrCc1nnn[n-]1	N	323.5

### Brc1cc[nH]c1

ion formed	atom	deprotonation enthalpy (kcal/mol)
Brc1cc[n-]c1	N	348.4